Computed conformers of COCC/N=C(\CC(N)=O)OC (isolated molecules, atoms numbered as in the SMILES, hydrogens last, ±0.1 kcal/mol):

conformer	shape	relative energy (kcal/mol)
1	C1-O2-C3-C4 -177°; O2-C3-C4-N5 70°; C3-C4-N5-C6 -86°; N5-C6-C7-C8 107°; C6-C7-C8-N9 31°	0.00
2	C1-O2-C3-C4 175°; O2-C3-C4-N5 -70°; C3-C4-N5-C6 98°; N5-C6-C7-C8 82°; C6-C7-C8-N9 -12°	1.32
3	C1-O2-C3-C4 -174°; O2-C3-C4-N5 75°; C3-C4-N5-C6 -90°; N5-C6-C7-C8 -49°; C6-C7-C8-N9 120°; hydrogen bond N9-H···O2 2.23 Å	2.47
4	C1-O2-C3-C4 78°; O2-C3-C4-N5 176°; C3-C4-N5-C6 95°; N5-C6-C7-C8 91°; C6-C7-C8-N9 59°	2.64
5	C1-O2-C3-C4 -59°; O2-C3-C4-N5 -47°; C3-C4-N5-C6 -83°; N5-C6-C7-C8 98°; C6-C7-C8-N9 56°	2.89